Computed acidities (isolated molecules, 298.15 K, ±0.5 kcal/mol):

COC(O)C(=O)CC(C)C

ion formed: atom, deprotonation enthalpy (kcal/mol)
COC(O)C(=O)[CH-]C(C)C: C, 351.5
COC([O-])C(=O)CC(C)C: O, 357.0
CO[C-](O)C(=O)CC(C)C: C, 364.5

O=C(CC1CCC1)OO

O=C(CC1CCC1)O[O-]: O, 354.3
O=C([CH-]C1CCC1)OO: C, 357.1

N#CC1CCCC([N+](=O)[O-])O1

N#CC1CCC[C-]([N+](=O)[O-])O1: C, 349.4
N#C[C-]1CCCC([N+](=O)[O-])O1: C, 363.2

CCc1cc2cccc(N)c2[nH]1

CCc1cc2cccc(N)c2[n-]1: N, 346.5
CCc1cc2cccc([NH-])c2[nH]1: N, 362.1

CC(C)(C)COC(=S)CCCO

CC(C)(C)COC(=S)CCC[O-]: O, 366.9